Calculated enthalpies of isomers (isolated molecules, 298.15 K, ±1.2 kJ/mol):

**C7H10N2O**

isomer: relative enthalpy (kJ/mol)
Nc1cccc(N)c1CO: 0
C=C(C)c1cc(CN)no1: 184

**C12H16O6S**

CS(=O)(=O)c1ccc(OC[C@@H]2OCC[C@H]3OC[C@@H]23)o1: 0
CS(=O)(=O)c1ccc(OC[C@@H]2OCC[C@@H]3OC[C@@H]32)o1: 7
CS(=O)(=O)c1ccc(OC[C@@H]2OCC[C@@H]3OC[C@H]32)o1: 53
CS(=O)(=O)c1ccc(OC[C@@H]2OCC[C@H]3OC[C@H]23)o1: 70

**C13H20**

C=CC[C@@H](C=C)C[C@H](C=C)C(=C)C: 0
C=CC[C@@H](C=C)C[C@@H](C=C)C(=C)C: 2